# Electron affinities of radicals, computed (isolated molecules, 298.15 K, ±0.6 kcal/mol)

radical: anion; electron affinity (kcal/mol)
- [CH2]C(=O)C1CCCC(C(C)(C)C)C1: [CH2-]C(=O)C1CCCC(C(C)(C)C)C1; 44.7
- CC(=O)[C]1CCCC(C(C)(C)C)C1: CC(=O)[C-]1CCCC(C(C)(C)C)C1; 35.4